**Dissociation curves of CC(=N)C#N and CN, H···N (computed, isolated molecules, molecules kept rigid in the shapes that they have in contact, zero with the same shapes far apart, ±0.1 kcal/mol)**

| distance (Å) | interaction energy (kcal/mol) |
| --- | --- |
| 1.67 | -4.1 |
| 1.87 | -7.3 |
| 2.07 | -8.1 |
| 2.27 | -7.7 |
| 2.47 | -6.8 |
| 2.77 | -5.3 |
| 3.07 | -4.0 |
| 3.57 | -2.4 |
| 4.07 | -1.4 |
| 5.07 | -0.5 |
| 6.07 | -0.2 |
| 8.07 | 0.0 |